**Bonds broken and formed (computed, isolated molecules, 298.15 K, bond dissociation enthalpies in kcal/mol, from a machine-learned potential, ±0.5 kcal/mol)**

CC#CCC(O)(O)OC + hydrogen, [H][H] → CC#CCC(O)(O)O + methane, C: ΔH -23.7 kcal/mol
  broken: O-C in CC#CCC(O)(O)OC 88.0, H-H in hydrogen, [H][H] 104.1
  formed: O-H in CC#CCC(O)(O)O 111.1, C-H in methane, C 104.7